## Electron affinities of radicals (calculated, gas phase, 298.15 K, from a machine-learned potential, ±0.5 kcal/mol)

{"radical": "[NH]C(=O)c1ccc(C(=O)O)nn1", "anion": "[NH-]C(=O)c1ccc(C(=O)O)nn1", "electron_affinity_kcal_per_mol": 83.7}
{"radical": "NC(=O)c1ccc(C([O])=O)nn1", "anion": "NC(=O)c1ccc(C(=O)[O-])nn1", "electron_affinity_kcal_per_mol": 93.3}